Torsional profiles, computed (isolated molecules, the rest relaxed at each angle, atoms numbered as in the SMILES, hydrogens last, ±0.4 kJ/mol)

C=C[C@@H](C)N=O:

C2-C3-N5-O6 angle (degrees): torsional energy (kJ/mol)
- -120: 3
- -60: 5
- 0: 3
- 60: 7
- 120: 0
- 180: 6

COC(C)(C#N)OC:

C1-O2-C3-C4 angle (degrees): torsional energy (kJ/mol)
- -120: 9
- -60: 0
- 0: 16
- 60: 0
- 120: 9
- 180: 8